# Electron affinities of radicals, calculated (gas phase, 298.15 K, ±0.5 kcal/mol)

radical: anion; electron affinity (kcal/mol)
CCNC(=O)[C](N)F: CCNC(=O)[C-](N)F; 22.3
CSCC([NH])(C#N)N(C)C: CSCC([NH-])(C#N)N(C)C; 48.6
CC[N]C(=O)C(N)F: CC[N-]C(=O)C(N)F; 69.3